**Bonds broken and formed, computed (isolated molecules, 298.15 K, bond dissociation enthalpies in kcal/mol, ±0.5 kcal/mol)**

O=C(CF)NCCl + OO -> O=C(O)NCCl + OCF: ΔH -73.7 kcal/mol
  broken: C-C in O=C(CF)NCCl 89.9, O-O in OO 50.1
  formed: C-O in O=C(O)NCCl 110.6, C-O in OCF 103.1